**Geometry of C(=N/[C@@H]1OCCS1)/[C@@H]1CN[C@H]2NCCC[C@@H]2C1, C12H21N3OS (calculated, gas phase, Å, at the energy minimum)**

38
C12H21N3OS
H -4.17 3.41 -1.02
C 2.26 -2.52 -0.15
H 5.36 -1.94 -1.59
N 2.32 -1.84 1.12
H 1.92 1.20 -0.43
N -2.23 2.66 -0.94
H 0.46 -0.78 -0.52
H -1.93 0.06 -0.77
H -3.65 -0.37 0.97
H 1.61 -0.40 2.32
H -0.09 1.56 -1.61
C -3.54 2.83 -0.33
C -3.25 0.63 0.82
S 2.99 -1.49 -1.51
H 4.72 -2.79 0.57
C -1.32 1.95 -0.06
C 4.37 -3.37 -0.28
H -3.17 1.10 1.81
C 0.97 1.21 0.10
H -1.21 -1.23 1.24
C -4.17 1.47 -0.06
H -1.82 3.56 -1.15
O 3.00 -3.70 -0.12
H 4.91 -4.31 -0.34
H -5.14 1.60 0.40
H -0.79 0.27 2.05
N -0.00 1.96 -0.68
H -1.21 2.46 0.92
C -0.86 -0.21 1.07
C 1.53 -0.86 1.34
H 1.24 -2.80 -0.42
C 0.53 -0.23 0.42
H 1.13 1.74 1.04
H -4.32 0.96 -1.02
H 4.42 -3.19 -2.44
C -1.85 0.55 0.20
H -3.49 3.39 0.62
C 4.46 -2.55 -1.56

Rotational constants (GHz): 1.197, 0.178, 0.168